# Enthalpies of isomers, computed (gas phase, 298.15 K)

## C6H12N2O (±0.19 kcal/mol)

{"isomer": "C=CO[C@H](N)/C=C/CN", "enthalpy_above_the_lowest_of_these_kcal_per_mol": 0.0}
{"isomer": "C=CO[C@H](N)/C=C\\CN", "enthalpy_above_the_lowest_of_these_kcal_per_mol": 1.7}

## C10H11NO2 (±0.2 kcal/mol)

{"isomer": "CC(=O)N/C=C/Oc1ccccc1", "enthalpy_above_the_lowest_of_these_kcal_per_mol": 4.1}
{"isomer": "CC(=O)N/C=C\\Oc1ccccc1", "enthalpy_above_the_lowest_of_these_kcal_per_mol": 0.0}

## C7H14N2O (±0.2 kcal/mol)

{"isomer": "C[C@H]1CCC[C@]1(N)/C=N/O", "enthalpy_above_the_lowest_of_these_kcal_per_mol": 0.0}
{"isomer": "C[C@H]1CCC[C@@]1(N)/C=N/O", "enthalpy_above_the_lowest_of_these_kcal_per_mol": 1.7}
{"isomer": "C[C@H]1CCC[C@]1(N)/C=N\\O", "enthalpy_above_the_lowest_of_these_kcal_per_mol": 2.3}
{"isomer": "C[C@H]1CCC[C@@]1(N)/C=N\\O", "enthalpy_above_the_lowest_of_these_kcal_per_mol": 2.7}

## C7H13NO2SSi (±0.2 kcal/mol)

{"isomer": "C[Si](C)(C)[C@H]1C(=O)NC(=O)[C@H]1S", "enthalpy_above_the_lowest_of_these_kcal_per_mol": 2.5}
{"isomer": "C[Si](C)(C)[C@H]1C(=O)NC(=O)[C@@H]1S", "enthalpy_above_the_lowest_of_these_kcal_per_mol": 0.0}

## C15H19BN2O6 (±0.3 kcal/mol)

{"isomer": "CC(C)OCc1cc(C(=O)OC#N)c2c(n1)C[C@H](OB(O)O)[C@H]2C", "enthalpy_above_the_lowest_of_these_kcal_per_mol": 2.9}
{"isomer": "CC(C)OCc1cc(C(=O)OC#N)c2c(n1)C[C@H](OB(O)O)[C@@H]2C", "enthalpy_above_the_lowest_of_these_kcal_per_mol": 0.0}

## C7H11F3N2O (±0.6 kcal/mol)

{"isomer": "C=C(C)CNC(=O)[C@H](N)C(F)(F)F", "enthalpy_above_the_lowest_of_these_kcal_per_mol": 17.0}
{"isomer": "NCN1CC[C@H](C(F)(F)F)CC1=O", "enthalpy_above_the_lowest_of_these_kcal_per_mol": 1.6}
{"isomer": "CN(C)[C@H]1CC(=O)N(C(F)(F)F)C1", "enthalpy_above_the_lowest_of_these_kcal_per_mol": 18.8}
{"isomer": "CN(C)N1C[C@H](C(F)(F)F)CC1=O", "enthalpy_above_the_lowest_of_these_kcal_per_mol": 31.0}
{"isomer": "NC[C@H]1CCN(C(F)(F)F)C(=O)C1", "enthalpy_above_the_lowest_of_these_kcal_per_mol": 9.3}
{"isomer": "FC(F)(F)O[C@H]1N[C@@H]2CCC[C@@H]2N1", "enthalpy_above_the_lowest_of_these_kcal_per_mol": 15.4}
{"isomer": "NC(=O)[C@H]1CCCN[C@@H]1C(F)(F)F", "enthalpy_above_the_lowest_of_these_kcal_per_mol": 0.0}
{"isomer": "FC(F)(F)O[C@]12CCNC[C@H]1NC2", "enthalpy_above_the_lowest_of_these_kcal_per_mol": 42.0}

## C7H7F3S (±0.2 kcal/mol)

{"isomer": "FC(F)(F)[C@@H]1C=C[C@H](S)C=C1", "enthalpy_above_the_lowest_of_these_kcal_per_mol": 0.0}
{"isomer": "FC(F)(F)[C@@H]1C=C[C@@H](S)C=C1", "enthalpy_above_the_lowest_of_these_kcal_per_mol": 0.3}

## C7H12O4S (±0.5 kcal/mol)

{"isomer": "COCCC(=O)SCOC(C)=O", "enthalpy_above_the_lowest_of_these_kcal_per_mol": 10.2}
{"isomer": "CSCC(=O)OC(=O)CCCO", "enthalpy_above_the_lowest_of_these_kcal_per_mol": 0.0}
{"isomer": "CS(=O)(=O)CC(=O)OCC1CC1", "enthalpy_above_the_lowest_of_these_kcal_per_mol": 27.1}
{"isomer": "C#CC[C@](O)(CS(C)(=O)=O)OC", "enthalpy_above_the_lowest_of_these_kcal_per_mol": 53.2}
{"isomer": "CC(=O)CC(=O)C[C@H](O)[S@](C)=O", "enthalpy_above_the_lowest_of_these_kcal_per_mol": 21.7}
{"isomer": "CC(C)(C)C(=O)C(=O)S(C)(=O)=O", "enthalpy_above_the_lowest_of_these_kcal_per_mol": 27.3}